Bond lengths and angles (computed, gas phase, atoms numbered as in the SMILES, hydrogens last)

C=CCC(=O)/C=C/CO

bond: length (Å)
C1=C2: 1.331
C2-C3: 1.501
C3-C4: 1.521
C4=O5: 1.216
C4-C6: 1.477
C6=C7: 1.336
C7-C8: 1.497
C8-O9: 1.409

angle: value (degrees)
C1-C2-C3: 124.4
C2-C3-C4: 110.4
C3-C4-O5: 120.1
C3-C4-C6: 120.1
O5-C4-C6: 119.8
C4-C6-C7: 124.5
C6-C7-C8: 124.6
C7-C8-O9: 114.6

C=CCC(=O)/C=C\CO

bond: length (Å)
C1=C2: 1.332
C2-C3: 1.502
C3-C4: 1.517
C4=O5: 1.220
C4-C6: 1.477
C6=C7: 1.341
C7-C8: 1.509
C8-O9: 1.413

angle: value (degrees)
C1-C2-C3: 124.2
C2-C3-C4: 109.8
C3-C4-O5: 120.7
C3-C4-C6: 116.2
O5-C4-C6: 123.1
C4-C6-C7: 124.2
C6-C7-C8: 125.5
C7-C8-O9: 112.6

C=CC[C@H](O)/C=C\C(=O)OC(C)=O

bond: length (Å)
C1=C2: 1.334
C2-C3: 1.495
C3-C4: 1.536
C4-O5: 1.420
C4-C6: 1.494
C6=C7: 1.339
C7-C8: 1.469
C8=O9: 1.197
C8-O10: 1.386
O10-C11: 1.388
C11-C12: 1.495
C11=O13: 1.191

angle: value (degrees)
C1-C2-C3: 124.2
C2-C3-C4: 110.1
C3-C4-O5: 110.8
C3-C4-C6: 111.0
O5-C4-C6: 105.8
C4-C6-C7: 127.5
C6-C7-C8: 123.3
C7-C8-O9: 127.3
C7-C8-O10: 110.0
O9-C8-O10: 122.6
C8-O10-C11: 119.1
O10-C11-C12: 109.9
O10-C11-O13: 123.0
C12-C11-O13: 127.1

C=CC[C@H](O)/C=C/C(=O)c1ccccc1

bond: length (Å)
C1=C2: 1.334
C2-C3: 1.497
C3-C4: 1.538
C4-O5: 1.412
C4-C6: 1.499
C6=C7: 1.334
C7-C8: 1.486
C8=O9: 1.219
C8-C10: 1.494
C10:C11: 1.397
C11:C12: 1.386
C12:C13: 1.393
C13:C14: 1.389
C14:C15: 1.391
C15:C10: 1.395

angle: value (degrees)
C1-C2-C3: 123.6
C2-C3-C4: 111.2
C3-C4-O5: 110.9
C3-C4-C6: 111.1
O5-C4-C6: 112.9
C4-C6-C7: 124.5
C6-C7-C8: 120.4
C7-C8-O9: 121.2
C7-C8-C10: 118.4
O9-C8-C10: 120.3
C8-C10-C11: 118.2
C8-C10-C15: 122.4
C11-C10-C15: 119.4
C10-C11-C12: 120.3

C=CC[C@H](O)/C=C\C(=O)c1ccccc1

bond: length (Å)
C1=C2: 1.332
C2-C3: 1.495
C3-C4: 1.521
C4-O5: 1.418
C4-C6: 1.509
C6=C7: 1.341
C7-C8: 1.481
C8=O9: 1.225
C8-C10: 1.490
C10:C11: 1.396
C11:C12: 1.390
C12:C13: 1.390
C13:C14: 1.393
C14:C15: 1.386
C15:C10: 1.397

angle: value (degrees)
C1-C2-C3: 124.0
C2-C3-C4: 112.2
C3-C4-O5: 107.4
C3-C4-C6: 110.9
O5-C4-C6: 110.4
C4-C6-C7: 125.7
C6-C7-C8: 123.5
C7-C8-O9: 121.4
C7-C8-C10: 118.6
O9-C8-C10: 120.0
C8-C10-C11: 122.1
C8-C10-C15: 118.3
C11-C10-C15: 119.6
C10-C11-C12: 120.1